# Conformers, computed (isolated molecules, atoms numbered as in the SMILES, hydrogens last, ±0.1 kcal/mol)

## C[S@](=O)c1cccc(/C=C/c2ccc(F)cc2)c1

conformer	shape	relative energy (kcal/mol)
1	C1-S2-C4-C5 -77°; C7-C8-C9-C10 -173°; C9-C10-C11-C12 7°	0.00
2	C1-S2-C4-C5 -76°; C7-C8-C9-C10 174°; C9-C10-C11-C12 -10°	0.04
3	C1-S2-C4-C5 -78°; C7-C8-C9-C10 12°; C9-C10-C11-C12 -169°	0.36
4	C1-S2-C4-C5 -78°; C7-C8-C9-C10 3°; C9-C10-C11-C12 -1°	0.38
5	C1-S2-C4-C5 100°; C7-C8-C9-C10 161°; C9-C10-C11-C12 -16°	0.60

## CC(=O)N[C@H]1[C@H](Br)[C@H]2S[C@@H]3CC[C@@H]3[C@H]12

conformer	shape	relative energy (kcal/mol)
1	C1-C2-N4-C5 173°; C2-N4-C5-C6 -49°	0.00
2	C1-C2-N4-C5 176°; C2-N4-C5-C6 -50°	0.12
3	C1-C2-N4-C5 -174°; C2-N4-C5-C6 -164°	0.26
4	C1-C2-N4-C5 9°; C2-N4-C5-C6 100°	1.48

## CC(=O)N[C@H]1[C@H](Br)[C@H]2S[C@@H]3CC[C@@H]3[C@@H]12

conformer	shape	relative energy (kcal/mol)
1	C1-C2-N4-C5 174°; C2-N4-C5-C6 174°	0.00
2	C1-C2-N4-C5 -174°; C2-N4-C5-C6 -173°	0.04
3	C1-C2-N4-C5 -174°; C2-N4-C5-C6 -163°	1.39
4	C1-C2-N4-C5 -19°; C2-N4-C5-C6 174°	2.36

## CC(=O)N[C@H]1[C@H](Br)[C@@H]2S[C@H]3CC[C@H]3[C@H]12

conformer	shape	relative energy (kcal/mol)
1	C1-C2-N4-C5 174°; C2-N4-C5-C6 -52°	0.00
2	C1-C2-N4-C5 -175°; C2-N4-C5-C6 -176°	0.49
3	C1-C2-N4-C5 -173°; C2-N4-C5-C6 -178°	1.61
4	C1-C2-N4-C5 8°; C2-N4-C5-C6 105°	2.50

## CC(=O)N[C@H]1[C@H](Br)[C@@H]2S[C@H]3CC[C@@H]3[C@H]12

conformer	shape	relative energy (kcal/mol)
1	C1-C2-N4-C5 176°; C2-N4-C5-C6 -52°	0.00
2	C1-C2-N4-C5 180°; C2-N4-C5-C6 -53°	0.01
3	C1-C2-N4-C5 -175°; C2-N4-C5-C6 179°	0.91
4	C1-C2-N4-C5 177°; C2-N4-C5-C6 163°	1.06
5	C1-C2-N4-C5 10°; C2-N4-C5-C6 96°	2.76

## c1cnc2c(SCc3ncsn3)cccc2c1

conformer	shape	relative energy (kcal/mol)
1	C4-C5-S6-C7 -61°; C5-S6-C7-C8 -53°; S6-C7-C8-N9 -75°	0.00
2	C4-C5-S6-C7 -60°; C5-S6-C7-C8 -57°; S6-C7-C8-N9 -82°	0.01
3	C4-C5-S6-C7 60°; C5-S6-C7-C8 60°; S6-C7-C8-N9 -84°	0.51
4	C4-C5-S6-C7 58°; C5-S6-C7-C8 61°; S6-C7-C8-N9 -81°	0.53
5	C4-C5-S6-C7 59°; C5-S6-C7-C8 65°; S6-C7-C8-N9 -80°	0.55